**Computed conformers (gas phase, atoms numbered as in the SMILES, hydrogens last, ±0.1 kcal/mol)**

CC(C)N1CNC[C@@H]2C[C@@H](Cc3cccc(N)c3)CCC[C@H]21

conformer: shape, energy above the lowest (kcal/mol)
1: C1-C2-N4-C5 50°; C9-C10-C11-C12 -176°; C10-C11-C12-C13 -111°; C15-C16-N17-H44 28°, 0.00
2: C1-C2-N4-C5 -37°; C9-C10-C11-C12 -55°; C10-C11-C12-C13 107°; C15-C16-N17-H44 -157°, 0.74
3: C1-C2-N4-C5 -154°; C9-C10-C11-C12 -57°; C10-C11-C12-C13 105°; C15-C16-N17-H44 155°, 1.56
4: C1-C2-N4-C5 -155°; C9-C10-C11-C12 -170°; C10-C11-C12-C13 69°; C15-C16-N17-H44 -27°, 1.64
5: C1-C2-N4-C5 -155°; C9-C10-C11-C12 -58°; C10-C11-C12-C13 107°; C15-C16-N17-H44 -27°, 1.66

CC(C)N1CNC[C@@H]2C[C@H](Cc3cccc(N)c3)CCC[C@@H]21

1: C1-C2-N4-C5 52°; C9-C10-C11-C12 66°; C10-C11-C12-C13 72°; C15-C16-N17-H44 27°; C2 on N4 axial; C9 on C8 equatorial; C21 on C22 axial, 0.00
2: C1-C2-N4-C5 50°; C9-C10-C11-C12 176°; C10-C11-C12-C13 110°; C15-C16-N17-H44 28°; C2 on N4 axial; C9 on C8 equatorial; C21 on C22 axial, 0.36
3: C1-C2-N4-C5 149°; C9-C10-C11-C12 63°; C10-C11-C12-C13 65°; C15-C16-N17-H44 -27°; C2 on N4 axial; C9 on C8 equatorial; C21 on C22 axial, 0.84
4: C1-C2-N4-C5 149°; C9-C10-C11-C12 64°; C10-C11-C12-C13 -110°; C15-C16-N17-H44 156°; C2 on N4 axial; C9 on C8 equatorial; C21 on C22 axial, 0.85
5: C1-C2-N4-C5 178°; C9-C10-C11-C12 176°; C10-C11-C12-C13 109°; C15-C16-N17-H44 156°; C2 on N4 equatorial; C9 on C8 equatorial; C21 on C22 axial, 3.27

Nc1cccc(O[C@@H]2CCCC[C@@]2(C=O)CCO)c1

1: H20-N1-C2-C3 154°; C5-C6-O7-C8 -179°; C6-O7-C8-C9 -80°; C12-C13-C14-O15 16°; C12-C13-C16-C17 -54°; O7 on C8 equatorial; C14 on C13 axial; C16 on C13 equatorial; hydrogen bond O18-H···O15 2.25 Å, 0.00
2: H20-N1-C2-C3 -25°; C5-C6-O7-C8 -177°; C6-O7-C8-C9 -83°; C12-C13-C14-O15 40°; C12-C13-C16-C17 171°; O7 on C8 equatorial; C14 on C13 axial; C16 on C13 equatorial, 0.26
3: H20-N1-C2-C3 158°; C5-C6-O7-C8 -7°; C6-O7-C8-C9 -75°; C12-C13-C14-O15 41°; C12-C13-C16-C17 -135°; O7 on C8 equatorial; C14 on C13 axial; C16 on C13 equatorial, 1.21
4: H20-N1-C2-C3 -155°; C5-C6-O7-C8 -179°; C6-O7-C8-C9 -82°; C12-C13-C14-O15 16°; C12-C13-C16-C17 75°; O7 on C8 equatorial; C14 on C13 axial; C16 on C13 equatorial, 1.29
5: H20-N1-C2-C3 26°; C5-C6-O7-C8 126°; C6-O7-C8-C9 -71°; C12-C13-C14-O15 20°; C12-C13-C16-C17 -53°; O7 on C8 equatorial; C14 on C13 axial; C16 on C13 equatorial, 2.20